## Calculated isomers (isolated molecules, 298.15 K)

### C8H9Br (±0.8 kJ/mol)

{"isomer": "CC#C/C(=C/Br)C1CC1", "enthalpy_above_the_lowest_of_these_kj_per_mol": 0}
{"isomer": "CC#C/C(=C\\Br)C1CC1", "enthalpy_above_the_lowest_of_these_kj_per_mol": 7}

### C12H12BNO3 (±1.1 kJ/mol)

{"isomer": "N#Cc1ccc([C@@H]2CC[C@H](B(O)O)C2=O)cc1", "enthalpy_above_the_lowest_of_these_kj_per_mol": 0}
{"isomer": "N#Cc1ccc([C@@H]2CC[C@@H](B(O)O)C2=O)cc1", "enthalpy_above_the_lowest_of_these_kj_per_mol": 0}

### C13H24F3NOSSi (±1.3 kJ/mol)

{"isomer": "CS[C@@]1(C(F)(F)F)CN[C@H]2CCCO[C@@]2([Si](C)(C)C)C1", "enthalpy_above_the_lowest_of_these_kj_per_mol": 0}
{"isomer": "CS[C@@]1(C(F)(F)F)CN[C@@H]2CCCO[C@]2([Si](C)(C)C)C1", "enthalpy_above_the_lowest_of_these_kj_per_mol": 20}
{"isomer": "CS[C@@]1(C(F)(F)F)CN[C@H]2CCCO[C@]2([Si](C)(C)C)C1", "enthalpy_above_the_lowest_of_these_kj_per_mol": 32}
{"isomer": "CS[C@@]1(C(F)(F)F)CN[C@@H]2CCCO[C@@]2([Si](C)(C)C)C1", "enthalpy_above_the_lowest_of_these_kj_per_mol": 33}

### C5H5F3O4 (±0.9 kJ/mol)

{"isomer": "O=C1OC[C@@H](OC(F)(F)F)[C@@H]1O", "enthalpy_above_the_lowest_of_these_kj_per_mol": 0}
{"isomer": "O=C1OC[C@@H](OC(F)(F)F)[C@H]1O", "enthalpy_above_the_lowest_of_these_kj_per_mol": 4}

### C9H8FNO2 (±2 kJ/mol)

{"isomer": "CC(=O)Nc1cc(F)cc(C=O)c1", "enthalpy_above_the_lowest_of_these_kj_per_mol": 0}
{"isomer": "O=Cc1cccc(NC(=O)CF)c1", "enthalpy_above_the_lowest_of_these_kj_per_mol": 14}
{"isomer": "O=CCC(=O)Nc1cccc(F)c1", "enthalpy_above_the_lowest_of_these_kj_per_mol": 16}
{"isomer": "O=[N+]([O-])C/C=C/c1cccc(F)c1", "enthalpy_above_the_lowest_of_these_kj_per_mol": 332}
{"isomer": "O=[N+]([O-])/C=C/c1cccc(CF)c1", "enthalpy_above_the_lowest_of_these_kj_per_mol": 341}

### C7H7NO2 (±0.8 kJ/mol)

{"isomer": "C=C(/C=C/C#N)C(=O)OC", "enthalpy_above_the_lowest_of_these_kj_per_mol": 0}
{"isomer": "C=C(/C=C\\C#N)C(=O)OC", "enthalpy_above_the_lowest_of_these_kj_per_mol": 4}